Enthalpies of isomers (computed, isolated molecules, 298.15 K)

C7H13NOS (±0.2 kcal/mol)

isomer,ΔH relative to the lowest isomer listed (kcal/mol)
C1C[C@@H]2SCNC[C@H]2CO1,0.0
C1C[C@@H]2SCNC[C@@H]2CO1,1.4

C7H10N2O5S (±0.7 kcal/mol)

isomer,ΔH relative to the lowest isomer listed (kcal/mol)
CC(=O)N[C@@H]1C(=O)NC(=O)[C@H]1S(C)(=O)=O,0.0
CS(=O)(=O)[C@@H](CO)OC(=O)c1c[nH]cn1,35.0
C[C@@H](c1oc(N)cc1S(C)(=O)=O)[N+](=O)[O-],104.0
C[C@@H]1[C@@H](S)C[C@H](C=O)C1([N+](=O)[O-])[N+](=O)[O-],158.7

C5H5N3 (±0.4 kcal/mol)

isomer,ΔH relative to the lowest isomer listed (kcal/mol)
C#Cc1c[nH]c(N)n1,0.0
N#CN1C=CNC=C1,8.6
N#CC[C@@H]1CN1C#N,11.3
C#Cc1cc(N)n[nH]1,12.5
c1nnc2c(n1)CC2,19.8